## Conformers, computed (gas phase, atoms numbered as in the SMILES, hydrogens last, ±0.1 kcal/mol)

### OB(O)/C(=C\Oc1ccccc1)C1CC1

conformer: shape, ΔE (kcal/mol)
1: H16-O1-B2-O3 0°; O1-B2-O3-H17 -179°; O1-B2-C4-C5 -179°; C4-C5-O6-C7 150°; C5-O6-C7-C8 -30°, 0.00
2: H16-O1-B2-O3 -180°; O1-B2-O3-H17 0°; O1-B2-C4-C5 -4°; C4-C5-O6-C7 -150°; C5-O6-C7-C8 -153°, 0.19
3: H16-O1-B2-O3 0°; O1-B2-O3-H17 180°; O1-B2-C4-C5 -174°; C4-C5-O6-C7 147°; C5-O6-C7-C8 150°, 0.24
4: H16-O1-B2-O3 177°; O1-B2-O3-H17 -178°; O1-B2-C4-C5 176°; C4-C5-O6-C7 156°; C5-O6-C7-C8 -33°, 1.54
5: H16-O1-B2-O3 0°; O1-B2-O3-H17 1°; O1-B2-C4-C5 -174°; C4-C5-O6-C7 155°; C5-O6-C7-C8 152°, 7.99

### OB(O)/C=C(/Cl)C1CC1

1: H10-O1-B2-O3 0°; O1-B2-O3-H11 180°; O1-B2-C4-C5 1°; C4-C5-C7-C8 144°, 0.00
2: H10-O1-B2-O3 0°; O1-B2-O3-H11 0°; O1-B2-C4-C5 179°; C4-C5-C7-C8 145°, 2.87
3: H10-O1-B2-O3 -178°; O1-B2-O3-H11 180°; O1-B2-C4-C5 -14°; C4-C5-C7-C8 -117°, 4.28

17
OB(O)/C=C(/Cl)C1CC1 conformer 1, 0.00 kcal/mol
O -0.769 1.931 -1.130
B -1.782 1.056 -0.868
O -3.036 1.427 -1.275
C -1.549 -0.301 -0.146
C -0.387 -0.790 0.315
Cl -0.409 -2.353 1.096
C 0.935 -0.151 0.241
C 1.934 -0.292 1.366
C 2.193 -0.968 0.059
H -1.099 2.711 -1.582
H -3.711 0.780 -1.072
H -2.415 -0.935 0.014
H 0.909 0.804 -0.257
H 2.503 0.591 1.614
H 1.654 -0.917 2.199
H 2.941 -0.554 -0.598
H 2.085 -2.040 0.027

17
OB(O)/C=C(/Cl)C1CC1 conformer 2, 2.87 kcal/mol
O -1.265 0.615 3.266
B -0.683 0.629 2.027
O -0.036 1.726 1.520
C -0.803 -0.694 1.227
C -0.341 -0.955 -0.005
Cl -0.625 -2.550 -0.664
C 0.394 -0.042 -0.894
C 1.478 -0.546 -1.815
C 0.184 -0.068 -2.390
H -1.193 1.428 3.764
H -0.027 2.487 2.102
H -1.325 -1.502 1.726
H 0.556 0.928 -0.453
H 2.351 0.079 -1.918
H 1.662 -1.609 -1.826
H 0.162 0.888 -2.888
H -0.490 -0.815 -2.780

17
OB(O)/C=C(/Cl)C1CC1 conformer 3, 4.28 kcal/mol
O -1.995 0.516 -0.991
B -1.320 -0.540 -1.512
O -1.677 -0.884 -2.781
C -0.237 -1.380 -0.745
C 0.380 -1.068 0.401
Cl 1.443 -2.248 1.137
C 0.283 0.177 1.201
C 1.519 1.012 1.389
C 0.395 1.537 0.550
H -1.691 0.738 -0.110
H -1.184 -1.629 -3.123
H 0.015 -2.354 -1.153
H -0.356 0.096 2.072
H 1.684 1.444 2.362
H 2.408 0.681 0.873
H -0.211 2.338 0.948
H 0.542 1.564 -0.518

### OB(O)/C=C(/O)C1CC1

1: H10-O1-B2-O3 -180°; O1-B2-O3-H11 0°; O1-B2-C4-C5 180°; C4-C5-O6-H13 0°; C4-C5-C7-C8 -147°, 0.00
2: H10-O1-B2-O3 0°; O1-B2-O3-H11 -178°; O1-B2-C4-C5 -179°; C4-C5-O6-H13 -2°; C4-C5-C7-C8 -133°, 2.22
3: H10-O1-B2-O3 0°; O1-B2-O3-H11 0°; O1-B2-C4-C5 180°; C4-C5-O6-H13 0°; C4-C5-C7-C8 -146°, 2.68

18
OB(O)/C=C(/O)C1CC1 conformer 1, 0.00 kcal/mol
O 3.273 1.012 1.111
B 2.154 0.450 0.544
O 2.380 -0.578 -0.330
C 0.740 0.959 0.884
C -0.439 0.511 0.405
O -1.629 1.048 0.792
C -0.625 -0.577 -0.564
C -1.769 -0.502 -1.548
C -1.824 -1.487 -0.427
H 3.073 1.725 1.716
H 3.321 -0.750 -0.409
H 0.667 1.779 1.599
H -1.454 1.746 1.428
H 0.291 -1.023 -0.908
H -2.415 0.359 -1.482
H -1.572 -0.866 -2.544
H -1.664 -2.530 -0.649
H -2.507 -1.277 0.381

18
OB(O)/C=C(/O)C1CC1 conformer 2, 2.22 kcal/mol
O -2.646 -1.815 1.220
B -1.766 -0.882 0.752
O -2.285 0.206 0.107
C -0.264 -1.148 1.019
C 0.783 -0.376 0.680
O 2.067 -0.679 1.025
C 0.736 0.910 -0.069
C 1.691 1.118 -1.206
C 0.230 0.957 -1.496
H -3.551 -1.568 1.019
H -1.598 0.790 -0.222
H -0.034 -2.049 1.583
H 2.053 -1.486 1.548
H 0.536 1.779 0.546
H 2.129 2.097 -1.318
H 2.341 0.292 -1.448
H -0.095 0.025 -1.931
H -0.325 1.830 -1.809

18
OB(O)/C=C(/O)C1CC1 conformer 3, 2.68 kcal/mol
O -2.062 -2.904 0.131
B -1.066 -1.965 0.254
O 0.092 -2.214 0.953
C -1.325 -0.619 -0.439
C -0.534 0.471 -0.479
O -0.897 1.600 -1.150
C 0.781 0.623 0.161
C 1.181 1.975 0.705
C 1.846 1.447 -0.524
H -1.886 -3.741 0.560
H 0.137 -3.086 1.344
H -2.270 -0.541 -0.972
H -1.758 1.448 -1.546
H 1.108 -0.242 0.710
H 0.475 2.780 0.576
H 1.736 1.979 1.630
H 2.860 1.086 -0.446
H 1.582 1.902 -1.465

### OB(O)/C=C(\O)C1CC1

1: H10-O1-B2-O3 0°; O1-B2-O3-H11 -180°; O1-B2-C4-C5 1°; C4-C5-O6-H13 0°; C4-C5-C7-C8 31°; hydrogen bond O6-H···O1 1.83 Å, 0.00
2: H10-O1-B2-O3 0°; O1-B2-O3-H11 0°; O1-B2-C4-C5 179°; C4-C5-O6-H13 0°; C4-C5-C7-C8 34°; hydrogen bond O6-H···O3 1.85 Å, 3.34

18
OB(O)/C=C(\O)C1CC1 conformer 1, 0.00 kcal/mol
O 0.016 0.433 3.013
B -0.903 -0.090 2.127
O -2.070 -0.555 2.672
C -0.555 -0.112 0.637
C 0.620 0.334 0.131
O 1.608 0.858 0.880
C 1.008 0.308 -1.294
C -0.037 0.432 -2.373
C 0.637 -0.881 -2.149
H -0.288 0.401 3.922
H -2.672 -0.906 2.019
H -1.262 -0.508 -0.084
H 1.324 0.858 1.807
H 1.967 0.765 -1.483
H 0.228 1.000 -3.251
H -1.059 0.542 -2.044
H 1.363 -1.216 -2.872
H 0.074 -1.662 -1.659

18
OB(O)/C=C(\O)C1CC1 conformer 2, 3.34 kcal/mol
O 2.332 0.413 -2.318
B 1.050 0.062 -1.993
O 0.124 -0.334 -2.949
C 0.601 0.104 -0.535
C -0.645 -0.201 -0.104
O -1.652 -0.589 -0.916
C -1.104 -0.157 1.300
C -0.557 0.888 2.242
C -0.162 -0.542 2.415
H 2.548 0.365 -3.249
H 0.429 -0.343 -3.856
H 1.314 0.405 0.222
H -1.319 -0.606 -1.825
H -2.141 -0.429 1.419
H -1.247 1.317 2.951
H 0.172 1.569 1.832
H -0.578 -1.092 3.244
H 0.836 -0.829 2.119

### O/C(=C/[C@@H]1CO1)C1CC1

1: H10-O1-C2-C3 0°; C2-C3-C4-C5 -159°; O1-C2-C7-C8 32°, 0.00
2: H10-O1-C2-C3 -4°; C2-C3-C4-C5 -170°; O1-C2-C7-C8 136°, 1.50
3: H10-O1-C2-C3 -7°; C2-C3-C4-C5 -48°; O1-C2-C7-C8 139°, 3.26
4: H10-O1-C2-C3 167°; C2-C3-C4-C5 -48°; O1-C2-C7-C8 138°, 3.43

19
O/C(=C/[C@@H]1CO1)C1CC1 conformer 1, 0.00 kcal/mol
O 1.085 -0.045 -1.862
C 0.447 -0.101 -0.654
C 1.055 -0.561 0.449
C 0.448 -0.642 1.784
C 1.278 -0.712 2.988
O 0.635 -1.885 2.491
C -0.933 0.405 -0.747
C -1.710 0.212 -2.027
C -1.234 1.579 -1.649
H 1.977 -0.382 -1.753
H 2.075 -0.924 0.371
H -0.547 -0.235 1.899
H 2.356 -0.702 2.880
H 0.893 -0.339 3.929
H -1.503 0.348 0.166
H -1.197 -0.284 -2.835
H -2.760 -0.012 -1.928
H -0.406 1.985 -2.208
H -1.958 2.296 -1.295

19
O/C(=C/[C@@H]1CO1)C1CC1 conformer 2, 1.50 kcal/mol
O 1.048 -0.156 2.301
C 0.537 0.071 1.053
C -0.683 0.591 0.862
C -1.236 0.937 -0.455
C -2.483 1.691 -0.576
O -2.471 0.286 -0.829
C 1.501 -0.336 0.008
C 1.051 -1.102 -1.204
C 1.812 -1.804 -0.121
H 0.428 0.179 2.954
H -1.317 0.782 1.722
H -0.529 1.010 -1.271
H -3.005 1.985 0.327
H -2.652 2.315 -1.444
H 2.343 0.332 -0.115
H -0.001 -1.323 -1.293
H 1.558 -0.900 -2.135
H 1.261 -2.474 0.521
H 2.838 -2.083 -0.304

19
O/C(=C/[C@@H]1CO1)C1CC1 conformer 3, 3.26 kcal/mol
O -1.508 1.384 1.535
C -0.604 0.600 0.869
C 0.559 0.229 1.418
C 1.544 -0.693 0.814
C 1.153 -1.979 0.245
O 1.758 -1.920 1.535
C -1.107 0.265 -0.481
C -0.200 0.259 -1.675
C -1.191 1.372 -1.501
H -1.206 1.498 2.440
H 0.811 0.606 2.405
H 2.475 -0.257 0.467
H 0.105 -2.248 0.243
H 1.764 -2.430 -0.528
H -1.934 -0.434 -0.488
H 0.840 0.494 -1.514
H -0.387 -0.480 -2.439
H -0.811 2.337 -1.203
H -2.060 1.396 -2.139

19
O/C(=C/[C@@H]1CO1)C1CC1 conformer 4, 3.43 kcal/mol
O 0.502 -0.205 2.522
C 0.047 -0.130 1.230
C -1.168 -0.615 0.960
C -1.852 -0.523 -0.346
C -1.943 0.727 -1.097
O -3.066 0.250 -0.359
C 0.992 0.511 0.286
C 1.225 -0.039 -1.087
C 2.279 -0.222 -0.034
H 1.441 -0.008 2.516
H -1.711 -1.096 1.764
H -1.955 -1.447 -0.908
H -2.057 0.700 -2.174
H -1.473 1.613 -0.688
H 1.087 1.584 0.401
H 1.414 0.666 -1.882
H 0.658 -0.911 -1.372
H 3.186 0.358 -0.108
H 2.395 -1.214 0.376

### O/C(=C\Oc1ccccc1)C1CC1

1: H14-O1-C2-C3 -1°; C2-C3-O4-C5 -132°; C3-O4-C5-C6 17°; O1-C2-C11-C12 -35°, 0.00
2: H14-O1-C2-C3 -2°; C2-C3-O4-C5 -136°; C3-O4-C5-C6 -165°; O1-C2-C11-C12 82°, 1.04
3: H14-O1-C2-C3 1°; C2-C3-O4-C5 -135°; C3-O4-C5-C6 17°; O1-C2-C11-C12 -155°, 1.14